# Geometry (calculated, isolated molecules, Å, at the energy minimum)

36
C14H20OSi
H 0.2902 -3.5982 -1.6733
C -0.2103 -0.4598 -1.0118
H 0.7919 4.1608 1.5768
C -0.0839 2.6218 0.3650
Si 1.8551 -2.2627 -0.2855
H 0.4589 2.9079 -0.5278
H 1.9457 -4.1789 -1.8392
C 0.7696 -0.7546 -0.1508
H 1.4373 -2.7227 -2.6898
H 0.9231 -0.0675 0.6799
H 3.9406 -1.0780 0.3447
H 1.9476 -2.6662 2.1577
C -0.9656 1.5462 0.3162
H -0.4556 3.5104 3.6133
H 3.7721 -1.1625 -1.4080
C 1.3304 -3.2815 -1.7591
O -2.4316 0.2412 -1.1338
H -2.0321 1.6047 3.5329
H -2.3511 0.3481 1.4234
H -2.3676 3.0012 -1.4602
C -3.3883 1.1321 -1.4980
H 2.3352 -4.1367 1.2655
C 0.1049 3.3268 1.5494
H -4.3241 0.6184 -1.6660
H 0.6569 -3.6090 1.4152
C 3.6329 -1.7207 -0.4815
H 4.3040 -2.5808 -0.5020
C -3.2745 2.4513 -1.6527
H -4.1474 3.0007 -1.9661
C -1.1090 0.7493 -0.9543
H -0.4197 -1.1075 -1.8581
C -0.5958 2.9613 2.6932
H -0.8762 1.3962 -1.8096
C -1.4824 1.8894 2.6468
C -1.6637 1.1818 1.4646
C 1.6824 -3.2624 1.2832

Structure: C=CO[C@H](/C=C/[Si](C)(C)C)c1ccccc1

30
C13H14N2O
H -0.4307 -2.6430 3.7557
H 0.9011 3.1867 0.1948
C -0.3320 -1.3587 2.0416
N -3.2650 -4.6519 4.0086
C -2.7703 -3.8497 3.3352
C -0.9195 -2.3156 2.8498
H 1.5883 -0.6286 -2.5138
H 2.4755 2.5119 0.6285
H 1.9532 3.9401 -1.8650
H -3.7634 -2.8475 1.0745
H 2.8123 4.5174 -0.6119
H -0.1884 1.5457 -3.8005
C -2.1590 -2.8586 2.4994
H 2.3865 1.1155 -1.4292
C 0.9067 0.4701 -0.0245
O 0.5629 1.8890 -1.9747
N 2.5564 3.6700 -1.0991
C -0.3666 0.0689 -0.0329
C 1.4764 1.4973 -0.9560
C 0.9808 -0.1256 -3.2487
C 1.8309 2.7725 -0.2116
H -2.7032 -1.1367 -0.3613
H -1.0272 0.4763 -0.7889
H 1.6130 0.0625 0.6907
H 0.7897 -0.6264 -4.1839
C -2.8034 -2.4295 1.3396
C -0.9592 -0.9252 0.8671
C 0.4413 1.0773 -3.0575
H 0.6176 -0.9348 2.3351
C -2.2045 -1.4692 0.5390

Structure: C=CO[C@H](/C=C/c1ccc(C#N)cc1)CN

30
C13H14N2O
H 1.1143 -2.2622 2.2087
H -1.4066 2.5016 -2.1601
C 0.2963 -1.2325 -2.8940
C -1.4895 -1.2447 -0.4299
H -0.8983 1.3068 0.9709
H -2.1852 -1.9826 -0.8137
C 1.3127 -1.3416 -2.0377
N 3.7658 2.4046 3.9325
H -1.8486 1.5365 -3.3890
C -0.9786 -1.4306 0.7935
C 0.9010 1.5914 2.0865
H -1.2668 -2.3267 1.3308
H -0.3082 0.4389 -1.0739
C -1.1824 -0.1370 -1.3888
H 0.3690 -1.5925 -3.9102
N -2.1499 1.9022 -2.4949
H -2.6562 1.2030 -0.6003
C -2.3714 0.8029 -1.5740
H 2.8438 -0.8993 3.3293
C 0.0079 -0.5762 1.4723
C -0.0637 0.8202 1.4546
C 1.9560 0.9702 2.7550
C 1.0571 -1.1827 2.1731
H 1.2762 -1.0122 -1.0116
C 2.0297 -0.4239 2.8023
H 0.8372 2.6696 2.0730
H 2.2243 -1.7942 -2.3934
O -0.9280 -0.6846 -2.6836
C 2.9574 1.7633 3.4065
H -3.2153 0.2124 -1.9339

Structure: C=CO[C@H](/C=C\c1ccc(C#N)cc1)CN

29
C13H13NO2
H -0.1960 5.1134 0.8797
C -0.9097 -3.3400 -2.0168
C -0.5210 3.0357 0.8448
C 0.8627 -2.0752 -3.0680
O -0.1517 0.8608 2.6120
H 1.4735 0.8956 -0.2862
C -0.0949 1.4753 3.8909
C 0.8299 0.5099 0.4946
H -0.8483 0.9892 4.5016
H -1.7805 4.5176 0.1059
C 0.8248 1.3328 1.7476
H -1.6208 -4.1523 -2.0451
H -1.1575 2.2003 0.5846
C 0.1137 -0.6062 0.3365
H 1.5201 -1.9172 -3.9102
H -0.5185 -0.9230 1.1566
H -1.4851 -2.6763 -0.0673
H -0.3063 2.5417 3.8225
C 0.0859 -1.4523 -0.8612
C -0.8282 -2.5087 -0.9100
H 0.8897 1.3308 4.3417
N -0.1968 -4.6652 -5.1814
C -0.8476 4.2999 0.5991
C -0.0624 -3.1231 -3.1026
O 0.6598 2.7153 1.4562
H 1.6601 -0.4533 -1.9441
C 0.9335 -1.2527 -1.9580
C -0.1365 -3.9764 -4.2520
H 1.8082 1.3035 2.2283

Structure: C=CO[C@H](/C=C/c1ccc(C#N)cc1)OC

30
C13H12ClF3O
H 0.7667 -0.2755 -1.3292
F -5.4268 2.6627 0.4886
H 3.7666 -3.4595 0.8671
H 4.8092 -3.9295 -0.5837
H 3.1781 0.3290 1.6220
H -1.2202 0.3130 -2.5200
C -4.7413 2.6864 -0.6591
H 0.3878 -0.5254 1.6951
C 3.6491 -2.2438 -0.8849
H 4.0100 -2.0779 -1.8894
C -0.9985 0.5985 -0.4062
C -1.6639 0.7338 -1.6277
H 4.1286 -1.1749 1.5977
C 0.2793 -0.1234 -0.3744
F -4.5303 3.9780 -0.9574
C 0.8549 -0.6212 0.7224
H -3.3942 1.4761 -2.6593
H -3.2411 2.2455 1.5475
O 2.7373 -1.2886 -0.5620
F -5.5417 2.1978 -1.6131
C 2.1575 -1.3564 0.7300
C -2.8853 1.3873 -1.7106
C 3.1390 -0.7506 1.7305
H 1.9779 -2.4014 1.0006
Cl 2.6242 -1.1134 3.3979
H -1.0747 1.0950 1.6879
C -2.7998 1.8156 0.6604
C -1.5818 1.1584 0.7354
C -3.4544 1.9253 -0.5631
C 4.0878 -3.2607 -0.1430

Structure: C=CO[C@H](/C=C/c1ccc(C(F)(F)F)cc1)CCl

30
C13H12ClF3O
Cl 0.3910 2.9782 3.1015
C -0.3503 1.3604 3.1276
C 0.0674 -1.2459 0.0366
C 1.2303 -0.5050 0.2562
C -1.0599 1.0552 1.8243
H -2.9452 1.9025 -1.4900
H -1.4943 -2.3277 1.0856
C -1.5011 -0.3790 1.7998
O -2.1942 1.9097 1.7795
F 2.5125 -0.5230 -4.1870
H -3.5781 2.8113 0.6489
C 3.0526 -0.9395 -3.0339
H -1.5862 0.8964 -0.7425
C -2.3929 1.6009 -0.6146
H -1.0566 1.3354 3.9531
H 0.4443 0.6419 3.3055
H 0.7503 -2.3044 -3.1252
H -0.3981 1.2866 0.9882
F 3.6158 -2.1302 -3.2839
C -1.0121 -1.3585 1.0299
C -0.0800 -1.9109 -1.1880
C 2.2034 -0.3950 -0.7317
H 1.3964 -0.0280 1.2114
H -0.9676 -2.5033 -1.3641
H -2.3331 -0.6022 2.4581
H 3.0970 0.1831 -0.5511
C 2.0224 -1.0346 -1.9487
C 0.8816 -1.8014 -2.1775
F 4.0378 -0.0933 -2.7269
C -2.7529 2.1203 0.5591

Structure: C=CO[C@H](/C=C\c1ccc(C(F)(F)F)cc1)CCl